Distorted molecules: calculated positions (pm) and forces (nN, ±0.014); atoms in the order of the SMILES, hydrogens last

CC(=O)/C=C/Cl

Energy above the relaxed shape: 85 zJ

11
positions, forces
C 29.2 145.0 -23.3 0.800 0.985 1.909
C -17.8 22.9 -85.1 -3.355 0.059 -12.233
O -51.9 28.5 -214.2 2.121 -0.362 8.035
C -32.9 -105.4 -24.6 0.271 -0.680 1.581
C -0.4 -119.5 103.9 0.033 -0.619 0.669
Cl -14.4 -268.7 187.4 0.014 0.043 0.005
H 129.5 127.7 15.8 0.116 0.302 0.231
H 31.0 228.8 -92.1 -0.147 -0.363 -0.215
H -35.9 168.2 60.9 0.134 0.309 0.255
H -70.0 -188.7 -82.5 0.014 0.306 -0.226
H 37.0 -39.2 165.5 -0.002 0.017 -0.007

COC(=O)[C@@H](CCl)N=O

Energy above the relaxed shape: 312 zJ

15
positions, forces
C -208.8 22.4 -159.2 -9.489 -10.848 -3.628
O -146.5 -11.5 -47.4 6.656 0.046 4.718
C -3.7 -1.1 -59.5 -7.878 -4.616 11.544
O 48.3 21.4 -156.9 5.240 2.549 -8.404
C 59.1 -39.1 83.7 -0.625 6.885 -4.176
C 203.3 -12.1 67.1 0.775 5.638 5.478
Cl 286.3 -51.1 223.8 -0.031 -0.230 0.001
N 3.8 73.6 182.7 4.530 1.394 -5.974
O -64.0 28.3 262.2 -4.685 -2.437 5.693
H -325.7 3.3 -136.1 4.103 1.527 -0.979
H -191.6 109.1 -200.5 1.598 7.826 -2.561
H -191.1 -56.7 -244.2 -0.094 2.052 2.116
H 29.5 -129.6 122.7 -0.903 -3.318 0.866
H 247.4 -72.3 0.2 2.478 -2.891 -4.224
H 232.8 100.8 55.4 -1.675 -3.577 -0.470

COC(=O)COP(=O)(OC)OC

Energy above the relaxed shape: 85 zJ

23
positions, forces
C 328.3 -246.3 27.2 0.269 0.275 0.000
O 295.0 -106.9 31.1 -1.850 -0.978 0.581
C 162.0 -87.6 68.2 12.758 13.794 -4.344
O 86.7 -164.2 93.9 -10.443 -11.037 3.563
C 146.2 68.6 66.6 -0.376 -1.559 0.221
O 11.5 100.1 95.8 -0.448 0.257 -0.055
P -93.6 98.0 -22.4 0.165 0.178 0.054
O -42.5 39.7 -146.2 -0.062 -0.059 0.052
O -222.0 30.9 37.5 -0.042 -0.053 0.038
C -231.4 -112.7 39.0 -0.002 0.092 -0.038
O -135.9 248.9 -27.5 -0.052 -0.016 -0.026
C -233.2 287.7 -125.5 0.045 0.045 0.000
H 431.3 -250.6 -6.1 0.018 -0.141 -0.006
H 262.9 -298.4 -42.1 0.028 -0.095 -0.082
H 318.0 -290.0 126.2 0.062 -0.076 -0.007
H 177.2 108.6 -29.8 -0.001 -0.304 0.006
H 207.4 113.0 144.8 -0.005 -0.224 0.017
H -332.6 -135.6 70.1 -0.009 -0.024 0.015
H -212.2 -151.8 -60.5 -0.001 -0.012 -0.025
H -159.2 -153.6 109.1 -0.024 -0.024 0.038
H -236.3 396.1 -124.4 -0.005 -0.015 0.009
H -330.6 247.4 -98.8 -0.031 -0.012 0.010
H -203.6 252.2 -223.9 0.004 -0.012 -0.020

O=[N+]([O-])c1ccc([C@@H]2C[C@H]2c2cccs2)cc1

Energy above the relaxed shape: 862 zJ

28
positions, forces
O -567.6 48.6 -93.7 -0.639 0.631 -1.144
N -485.2 36.8 -185.1 -0.916 -0.913 4.946
O -510.8 36.5 -302.2 0.530 0.311 -1.797
C -350.7 10.0 -132.2 -0.078 -1.363 -11.320
C -248.9 -18.7 -228.0 -8.732 3.871 -3.784
C -132.0 -33.5 -181.0 13.740 -2.189 -5.205
C -91.2 -43.3 -53.3 -1.107 -1.843 4.996
C 42.5 -78.8 -18.0 2.824 1.299 4.623
C 73.0 -149.8 120.2 9.451 10.864 -13.739
C 93.6 -5.3 107.4 2.720 6.034 3.682
C 245.0 56.1 105.8 -4.701 -4.232 1.617
C 359.3 3.3 161.4 0.357 -3.845 2.633
C 479.9 77.3 146.3 -15.641 5.417 -8.151
C 436.4 185.0 56.6 6.857 -1.534 4.247
S 274.1 201.8 31.8 -0.367 1.171 -1.785
C -189.5 -36.6 42.7 -5.077 0.829 -3.362
C -324.4 -19.2 -10.7 -0.816 2.361 14.606
H -261.2 -5.5 -335.5 -0.704 -0.274 0.707
H -38.0 -42.9 -256.4 -3.878 0.182 2.287
H 123.0 -83.6 -89.2 -0.350 -0.455 -0.708
H 155.6 -201.5 120.6 6.587 -4.598 -0.171
H 8.0 -177.0 172.6 -15.969 -6.554 11.775
H 24.1 70.5 178.9 2.464 -3.565 -3.986
H 357.9 -95.4 216.4 -0.307 1.969 -1.034
H 569.0 57.9 172.4 9.994 -2.211 2.978
H 515.0 252.9 28.9 -0.744 1.126 -0.764
H -187.8 -28.6 148.1 1.217 -0.722 1.281
H -409.2 8.3 71.9 3.282 -1.770 -3.431

C=CC/C=N/Cc1ccc(C#N)cc1

Energy above the relaxed shape: 621 zJ

26
positions, forces
C -126.5 219.8 411.9 2.541 -4.860 -2.900
C -132.9 128.7 306.2 5.672 1.850 10.057
C -206.3 151.5 191.1 -9.907 0.318 -2.830
C -134.7 160.9 62.7 -2.361 -3.010 4.574
N -127.7 65.9 -15.0 -2.249 -2.320 -3.284
C -54.0 87.4 -135.4 1.163 -2.815 -1.559
C 35.6 -39.0 -150.1 3.972 5.806 -0.893
C 180.5 -15.0 -177.6 -3.095 -2.534 -3.809
C 257.6 -130.0 -218.9 -2.150 4.419 2.547
C 204.6 -256.4 -208.2 -13.801 13.843 4.779
C 274.3 -356.7 -226.3 17.040 -25.426 -3.355
N 346.2 -460.0 -235.6 -6.983 10.028 0.659
C 65.6 -267.6 -155.3 2.586 -2.533 -0.923
C -18.3 -163.4 -126.4 8.537 0.763 -3.184
H -165.4 314.5 399.0 -1.824 2.830 -0.053
H -57.5 205.4 496.0 -0.912 -0.308 -0.524
H -68.9 40.3 325.4 -1.171 0.395 -1.146
H -291.3 70.0 191.1 2.505 1.932 -1.064
H -269.4 247.5 206.6 1.752 -1.894 -0.530
H -70.7 236.9 62.5 4.003 6.070 -1.259
H 13.1 171.8 -129.8 0.048 1.017 -0.211
H -126.1 98.7 -222.8 1.489 -0.355 1.639
H 220.7 82.7 -220.5 -1.369 -1.722 2.201
H 359.7 -111.6 -240.2 1.271 -0.337 -0.892
H 31.1 -368.6 -137.0 0.113 -0.099 -0.276
H -112.1 -171.9 -98.8 -6.872 -1.056 2.235

O=C[C@@H](O)[C@@H](O)CF

Energy above the relaxed shape: 241 zJ

15
positions, forces
O -271.5 -97.5 -69.2 -13.464 -8.978 5.349
C -179.9 -36.3 -80.0 13.060 8.722 -16.159
C -84.6 27.1 4.8 0.646 0.572 4.158
O -131.3 -5.4 132.6 0.389 0.209 2.408
C 58.5 -22.3 -13.3 -0.025 -0.252 -0.735
O 99.7 19.2 -142.2 0.015 0.021 0.194
C 148.1 36.0 93.1 -0.028 0.060 0.070
F 278.3 -5.8 66.2 -0.179 0.016 -0.005
H -147.6 -15.1 -205.8 -0.459 -0.279 4.409
H -84.3 135.9 -10.4 -0.260 -0.209 -0.347
H -212.0 -57.0 118.7 0.198 0.142 0.573
H 60.2 -131.6 -5.1 0.006 0.009 0.008
H 194.1 3.2 -148.9 0.068 -0.027 0.028
H 120.1 1.2 192.1 0.018 0.010 0.038
H 147.0 144.9 88.6 0.017 -0.013 0.014